**Vibrations of CC/C=C/COOC, C6H12O2 (calculated, isolated molecules, harmonic)**

Vibrational wavenumbers, cm⁻¹: 51, 58, 97, 139, 197, 208, 236, 292, 344, 373, 451, 511, 589, 737, 806, 840, 895, 984, 1001, 1028, 1040, 1066, 1107, 1110, 1151, 1182, 1216, 1279, 1297, 1316, 1342, 1379, 1392, 1422, 1454, 1477, 1479, 1484, 1507, 1515, 1517, 1724, 3023, 3028, 3041, 3041, 3050, 3095, 3107, 3114, 3123, 3133, 3134, 3164
Zero-point energy: 109.1 kcal/mol
Entropy at 298.15 K (vibrations below 60 cm^-1 counted as 60): 409.5 J/(mol K)
Rotational constants (GHz): 3.403, 1.007, 0.894